Calculated positions (Å) and forces (eV/Å, ±0.009), a distorted molecule. Atoms in the order of the SMILES, hydrogens last

## C#CCCCCC#N

Energy above the relaxed shape: 3.097 eV

atom,x (Å),y (Å),z (Å),Fx (eV/Å),Fy (eV/Å),Fz (eV/Å)
C1,-2.942,-0.242,-0.794,7.345,0.869,-1.011
C2,-1.704,-0.075,-0.971,-4.442,-1.230,-0.936
C3,-0.303,-0.055,-1.466,-0.306,-0.050,0.055
C4,0.411,0.822,-0.468,5.915,4.041,-4.519
C5,0.335,0.827,0.974,-5.195,-7.533,-2.774
C6,0.697,-0.624,1.390,-3.773,-3.014,-0.344
C7,1.943,-1.127,0.846,5.344,0.027,-0.689
N8,3.091,-1.291,0.493,-4.937,0.354,1.264
H9,-3.931,-0.254,-0.638,-2.869,-0.080,0.614
H10,0.151,-1.031,-1.262,-0.443,-0.270,-0.985
H11,-0.169,0.323,-2.635,-0.405,-1.067,3.326
H12,1.621,0.859,-0.777,-2.732,-0.745,0.704
H13,0.255,1.829,-0.839,-0.590,0.613,0.235
H14,0.880,1.410,1.466,4.639,5.230,3.397
H15,-0.708,1.016,1.146,-0.563,-0.105,1.030
H16,-0.173,-1.483,1.064,1.960,2.491,-0.088
H17,0.501,-0.879,2.421,1.050,0.470,0.723

Bond to hydrogen, length, relaxed length, force on H away from its neighbour:
C1–H9 1.001 1.062 2.930
C3–H10 1.096 1.092 -0.126
C3–H11 1.236 1.090 -3.516
C4–H12 1.249 1.090 -2.842
C4–H13 1.084 1.091 0.574
C5–H14 0.938 1.090 7.732
C5–H15 1.074 1.090 0.693
C6–H16 1.265 1.090 -3.016
C6–H17 1.080 1.089 0.389